Computed conformers (gas phase, atoms numbered as in the SMILES, hydrogens last, ±0.1 kcal/mol)

N#Cc1c(/N=C\c2cnno2)ncc2sc(CN)cc12

conformer	shape	ΔE (kcal/mol)
1	C3-C4-N5-C6 -101°; N5-C6-C7-C8 -1°; S15-C16-C17-N18 164°; C16-C17-N18-H26 168°	0.00
2	C3-C4-N5-C6 101°; N5-C6-C7-C8 0°; S15-C16-C17-N18 -71°; C16-C17-N18-H26 63°	0.04
3	C3-C4-N5-C6 -104°; N5-C6-C7-C8 1°; S15-C16-C17-N18 -72°; C16-C17-N18-H26 63°	0.06
4	C3-C4-N5-C6 -116°; N5-C6-C7-C8 -172°; S15-C16-C17-N18 -72°; C16-C17-N18-H26 62°	0.43
5	C3-C4-N5-C6 -114°; N5-C6-C7-C8 -172°; S15-C16-C17-N18 72°; C16-C17-N18-H26 -62°	0.47

N#Cc1c(NB(O)O)cc(N)cc1C(F)(F)F

conformer	shape	ΔE (kcal/mol)
1	C3-C4-N5-B6 180°; C4-N5-B6-O7 180°; N5-B6-O7-H19 180°; N5-B6-O8-H20 -180°; C9-C10-N11-H22 -22°	0.00
2	C3-C4-N5-B6 -49°; C4-N5-B6-O7 -157°; N5-B6-O7-H19 -176°; N5-B6-O8-H20 23°; C9-C10-N11-H22 -21°; hydrogen bond O8-H···N1 2.12 Å	2.05
3	C3-C4-N5-B6 150°; C4-N5-B6-O7 -8°; N5-B6-O7-H19 -11°; N5-B6-O8-H20 -7°; C9-C10-N11-H22 -159°	2.48
4	C3-C4-N5-B6 50°; C4-N5-B6-O7 9°; N5-B6-O7-H19 -162°; N5-B6-O8-H20 -173°; C9-C10-N11-H22 158°	4.46